**Calculated isomers (isolated molecules, 298.15 K)**

**C3H2N2O2S (±0.4 kcal/mol)**

{"isomer": "O=C(O)c1csnn1", "delta_h_relative_to_the_lowest_isomer_listed_kcal_per_mol": 0.0}
{"isomer": "O=[N+]([O-])c1cscn1", "delta_h_relative_to_the_lowest_isomer_listed_kcal_per_mol": 59.6}
{"isomer": "N#CC(=S)C[N+](=O)[O-]", "delta_h_relative_to_the_lowest_isomer_listed_kcal_per_mol": 81.0}

**C7H11NO (±0.4 kcal/mol)**

{"isomer": "Cc1nc(C(C)C)co1", "delta_h_relative_to_the_lowest_isomer_listed_kcal_per_mol": 0.0}
{"isomer": "Cc1coc(C(C)C)n1", "delta_h_relative_to_the_lowest_isomer_listed_kcal_per_mol": 0.6}
{"isomer": "CCc1coc(CC)n1", "delta_h_relative_to_the_lowest_isomer_listed_kcal_per_mol": 1.8}
{"isomer": "CC(C)(C)c1ncco1", "delta_h_relative_to_the_lowest_isomer_listed_kcal_per_mol": 2.5}
{"isomer": "CC(C)(C)c1cnco1", "delta_h_relative_to_the_lowest_isomer_listed_kcal_per_mol": 3.6}
{"isomer": "CCc1cc(CC)on1", "delta_h_relative_to_the_lowest_isomer_listed_kcal_per_mol": 25.3}
{"isomer": "CC(C)(C)c1ccno1", "delta_h_relative_to_the_lowest_isomer_listed_kcal_per_mol": 26.0}
{"isomer": "CC(C)(C)c1ccon1", "delta_h_relative_to_the_lowest_isomer_listed_kcal_per_mol": 28.1}

**C13H19N5O3S (±0.3 kcal/mol)**

{"isomer": "CO[C@@H](CC1(C(=O)/N=C/c2nncs2)CNCNC1)C(C)=O", "delta_h_relative_to_the_lowest_isomer_listed_kcal_per_mol": 0.0}
{"isomer": "CO[C@@H](CC1(C(=O)/N=C\\c2nncs2)CNCNC1)C(C)=O", "delta_h_relative_to_the_lowest_isomer_listed_kcal_per_mol": 6.1}

**C14H18N4O3S2 (±0.3 kcal/mol)**

{"isomer": "CC(C)N(C(=O)N[C@@H]1SCC[C@@H]1Oc1cscn1)c1ncco1", "delta_h_relative_to_the_lowest_isomer_listed_kcal_per_mol": 0.0}
{"isomer": "CC(C)N(C(=O)N[C@@H]1SCC[C@H]1Oc1cscn1)c1ncco1", "delta_h_relative_to_the_lowest_isomer_listed_kcal_per_mol": 1.0}

**C8H12O3 (±0.2 kcal/mol)**

{"isomer": "C=C/C(O)=C/C(=O)CCCO", "delta_h_relative_to_the_lowest_isomer_listed_kcal_per_mol": 0.0}
{"isomer": "C=C/C(O)=C\\C(=O)CCCO", "delta_h_relative_to_the_lowest_isomer_listed_kcal_per_mol": 10.3}

**C12H11F3O (±0.7 kcal/mol)**

{"isomer": "CC(=O)C/C=C/c1ccc(C(F)(F)F)cc1", "delta_h_relative_to_the_lowest_isomer_listed_kcal_per_mol": 0.0}
{"isomer": "O=C(/C=C/CC(F)(F)F)Cc1ccccc1", "delta_h_relative_to_the_lowest_isomer_listed_kcal_per_mol": 0.8}
{"isomer": "C=C/C=C/OCc1ccc(C(F)(F)F)cc1", "delta_h_relative_to_the_lowest_isomer_listed_kcal_per_mol": 23.8}
{"isomer": "C=CO[C@@H](C=C)c1ccc(C(F)(F)F)cc1", "delta_h_relative_to_the_lowest_isomer_listed_kcal_per_mol": 26.6}

**C17H28O4 (±0.3 kcal/mol)**

{"isomer": "O=C(CCOC1CCCC1)O[C@@H]1CC[C@H]2CCCCO[C@H]21", "delta_h_relative_to_the_lowest_isomer_listed_kcal_per_mol": 0.0}
{"isomer": "O=C(CCOC1CCCC1)O[C@@H]1CC[C@@H]2CCCCO[C@@H]21", "delta_h_relative_to_the_lowest_isomer_listed_kcal_per_mol": 0.2}
{"isomer": "O=C(CCOC1CCCC1)O[C@@H]1CC[C@@H]2CCCCO[C@H]21", "delta_h_relative_to_the_lowest_isomer_listed_kcal_per_mol": 0.3}
{"isomer": "O=C(CCOC1CCCC1)O[C@@H]1CC[C@H]2CCCCO[C@@H]21", "delta_h_relative_to_the_lowest_isomer_listed_kcal_per_mol": 0.6}

**C9H11NO2 (±0.5 kcal/mol)**

{"isomer": "CCOC(=O)Cc1ccncc1", "delta_h_relative_to_the_lowest_isomer_listed_kcal_per_mol": 0.0}
{"isomer": "NCC(=O)OCc1ccccc1", "delta_h_relative_to_the_lowest_isomer_listed_kcal_per_mol": 0.3}
{"isomer": "C#CCCC(=O)O/N=C/C(=C)C", "delta_h_relative_to_the_lowest_isomer_listed_kcal_per_mol": 84.6}
{"isomer": "C=CC/C=N/OC(=O)CC#CC", "delta_h_relative_to_the_lowest_isomer_listed_kcal_per_mol": 90.6}
{"isomer": "C#CCCC(=O)O/N=C/CC=C", "delta_h_relative_to_the_lowest_isomer_listed_kcal_per_mol": 91.7}
{"isomer": "CC#CCC(=O)O/N=C/C1CC1", "delta_h_relative_to_the_lowest_isomer_listed_kcal_per_mol": 95.1}